## Calculated conformers (isolated molecules, atoms numbered as in the SMILES, hydrogens last, machine-learned potential, ±0.4 kJ/mol)

### COC(=O)CSc1ccc2c(c1)CC2

conformer,shape,energy above the lowest (kJ/mol)
1,C1-O2-C3-O4 2°; O2-C3-C5-S6 64°; C3-C5-S6-C7 51°; C5-S6-C7-C8 -103°,0.00
2,C1-O2-C3-O4 2°; O2-C3-C5-S6 84°; C3-C5-S6-C7 72°; C5-S6-C7-C8 91°,0.08
3,C1-O2-C3-O4 0°; O2-C3-C5-S6 -142°; C3-C5-S6-C7 63°; C5-S6-C7-C8 88°,0.94
4,C1-O2-C3-O4 2°; O2-C3-C5-S6 -157°; C3-C5-S6-C7 67°; C5-S6-C7-C8 87°,1.09
5,C1-O2-C3-O4 -1°; O2-C3-C5-S6 156°; C3-C5-S6-C7 -67°; C5-S6-C7-C8 95°,1.48

### COC(=O)C[Si](C)(C)Oc1c(C(C)(C)C(=O)O)ccc(C)c1NN

conformer,shape,energy above the lowest (kJ/mol)
1,C1-O2-C3-O4 3°; O2-C3-C5-Si6 66°; C3-C5-Si6-C7 -9°; C5-Si6-O9-C10 -141°; Si6-O9-C10-C11 123°; hydrogen bond O17-H···O4 1.75 Å,0.00
2,C1-O2-C3-O4 1°; O2-C3-C5-Si6 86°; C3-C5-Si6-C7 1°; C5-Si6-O9-C10 13°; Si6-O9-C10-C11 -123°,19.71
3,C1-O2-C3-O4 6°; O2-C3-C5-Si6 169°; C3-C5-Si6-C7 71°; C5-Si6-O9-C10 -139°; Si6-O9-C10-C11 132°,24.61
4,C1-O2-C3-O4 1°; O2-C3-C5-Si6 67°; C3-C5-Si6-C7 -67°; C5-Si6-O9-C10 102°; Si6-O9-C10-C11 124°; hydrogen bond N24-H···O4 2.06 Å,34.64
5,C1-O2-C3-O4 1°; O2-C3-C5-Si6 104°; C3-C5-Si6-C7 -49°; C5-Si6-O9-C10 -150°; Si6-O9-C10-C11 141°,36.85

### COC(=O)C[Si](C)(C)c1nnsc1Br

conformer,shape,energy above the lowest (kJ/mol)
1,C1-O2-C3-O4 2°; O2-C3-C5-Si6 93°; C3-C5-Si6-C7 -173°; C5-Si6-C9-N10 121°,0.00
2,C1-O2-C3-O4 0°; O2-C3-C5-Si6 100°; C3-C5-Si6-C7 -52°; C5-Si6-C9-N10 2°,1.78
3,C1-O2-C3-O4 -1°; O2-C3-C5-Si6 89°; C3-C5-Si6-C7 171°; C5-Si6-C9-N10 93°,1.95
4,C1-O2-C3-O4 0°; O2-C3-C5-Si6 81°; C3-C5-Si6-C7 -74°; C5-Si6-C9-N10 -123°,3.96

### COC(=O)C[Si@@](C)(c1nnon1)[C@@H](NO)B(O)O

conformer,shape,energy above the lowest (kJ/mol)
1,C1-O2-C3-O4 5°; O2-C3-C5-Si6 120°; C3-C5-Si6-C7 -175°; C5-Si6-C8-N9 44°; C5-Si6-C13-N14 -84°; hydrogen bond N14-H···O4 2.14 Å,0.00
2,C1-O2-C3-O4 0°; O2-C3-C5-Si6 -96°; C3-C5-Si6-C7 77°; C5-Si6-C8-N9 -174°; C5-Si6-C13-N14 179°; hydrogen bond O17-H···O4 1.90 Å,5.30
3,C1-O2-C3-O4 3°; O2-C3-C5-Si6 70°; C3-C5-Si6-C7 -83°; C5-Si6-C8-N9 119°; C5-Si6-C13-N14 52°; hydrogen bond O17-H···N9 2.15 Å,18.00
4,C1-O2-C3-O4 -1°; O2-C3-C5-Si6 -90°; C3-C5-Si6-C7 -61°; C5-Si6-C8-N9 65°; C5-Si6-C13-N14 50°,29.91
5,C1-O2-C3-O4 2°; O2-C3-C5-Si6 95°; C3-C5-Si6-C7 163°; C5-Si6-C8-N9 125°; C5-Si6-C13-N14 143°,35.70

### COC(=O)C[Si@@](COC(F)(F)F)(N[C@@H]1CCCCCN1)[C@@H](O)F

conformer,shape,energy above the lowest (kJ/mol)
1,C1-O2-C3-O4 0°; O2-C3-C5-Si6 99°; C3-C5-Si6-C7 -73°; C5-Si6-C7-O8 158°; Si6-C7-O8-C9 -175°; hydrogen bond N20-H···O8 2.25 Å; hydrogen bond O22-H···N20 1.86 Å,0.00
2,C1-O2-C3-O4 3°; O2-C3-C5-Si6 89°; C3-C5-Si6-C7 -56°; C5-Si6-C7-O8 81°; Si6-C7-O8-C9 -174°; hydrogen bond O22-H···N20 1.82 Å,14.97
3,C1-O2-C3-O4 -3°; O2-C3-C5-Si6 119°; C3-C5-Si6-C7 175°; C5-Si6-C7-O8 164°; Si6-C7-O8-C9 179°; hydrogen bond O22-H···O4 1.89 Å,24.63
4,C1-O2-C3-O4 5°; O2-C3-C5-Si6 105°; C3-C5-Si6-C7 66°; C5-Si6-C7-O8 -88°; Si6-C7-O8-C9 175°; hydrogen bond O22-H···O8 1.96 Å,33.08
5,C1-O2-C3-O4 1°; O2-C3-C5-Si6 90°; C3-C5-Si6-C7 -97°; C5-Si6-C7-O8 26°; Si6-C7-O8-C9 104°,40.00

### COC(=O)Cc1cc(N(C)C)cc2nncc(OC(F)(F)F)c12

conformer,shape,energy above the lowest (kJ/mol)
1,C1-O2-C3-O4 -1°; O2-C3-C5-C6 -173°; C3-C5-C6-C7 -111°; C7-C8-N9-C10 -170°; C16-C17-O18-C19 19°,0.00
2,C1-O2-C3-O4 2°; O2-C3-C5-C6 165°; C3-C5-C6-C7 114°; C7-C8-N9-C10 -40°; C16-C17-O18-C19 72°,1.68
3,C1-O2-C3-O4 1°; O2-C3-C5-C6 166°; C3-C5-C6-C7 112°; C7-C8-N9-C10 -23°; C16-C17-O18-C19 45°,2.73
4,C1-O2-C3-O4 -2°; O2-C3-C5-C6 -7°; C3-C5-C6-C7 112°; C7-C8-N9-C10 171°; C16-C17-O18-C19 -16°,2.85
5,C1-O2-C3-O4 -3°; O2-C3-C5-C6 -12°; C3-C5-C6-C7 116°; C7-C8-N9-C10 -21°; C16-C17-O18-C19 73°,4.33